Isomers, computed (gas phase, 298.15 K)

C10H13BrOS (±0.02 eV):

isomer: relative enthalpy (eV)
CS[C@H](Br)CCOc1ccccc1: 0.340
C[S@](=O)[C@H](Br)CCc1ccccc1: 0.559
COc1ccc(C[C@H](Br)SC)cc1: 0.392
CC(=O)C[C@H](Br)CCc1cccs1: 0.000

C13H13NS (±0.011 eV):

c1ccc(C[C@H]2N[C@@H]2c2cccs2)cc1: 0.055
c1ccc(C[C@H]2N[C@H]2c2cccs2)cc1: 0.000

C5H9ClN2O (±0.008 eV):

CC(=O)N[N@]1C[C@@H]1CCl: 0.057
CC(=O)N[N@]1C[C@H]1CCl: 0.000

C12H13N7 (±0.013 eV):

c1cc2nc(/N=N/[C@H]3C[C@H]4CNC[C@H]43)nnc2cn1: 0.000
c1cc2nc(/N=N/[C@H]3C[C@@H]4CNC[C@@H]43)nnc2cn1: 0.021
c1cc2nc(/N=N/[C@H]3C[C@H]4CNC[C@@H]43)nnc2cn1: 1.043

C13H23NOS (±0.011 eV):

CN[C@H]1OCC[C@H]2[C@@H]1CC[C@@H]1SCCC[C@H]21: 0.000
CN[C@H]1OCC[C@H]2[C@@H]3CCCS[C@@H]3CC[C@H]21: 0.122
CN[C@H]1OCC[C@H]2[C@@H]3CCCS[C@H]3CC[C@H]21: 0.066
CN[C@H]1OCC[C@H]2[C@@H]1CC[C@H]1SCCC[C@H]21: 0.033

C6H12O5S (±0.01 eV):

CO[C@](O)(C[S@@](C)=O)OC(C)=O: 0.000
CO[C@](O)(C[S@](C)=O)OC(C)=O: 0.031

C5H8BrNO2 (±0.008 eV):

CC/C=N\OC(=O)CBr: 0.043
CC/C=N/OC(=O)CBr: 0.000

C9H9ClF5N5O2S (±0.014 eV):

NN[C@H]1CN[C@@](/N=C/c2nsc(C(O)(F)F)c2Cl)(C(F)(F)F)O1: 0.008
NN[C@H]1CN[C@](/N=C\c2nsc(C(O)(F)F)c2Cl)(C(F)(F)F)O1: 0.379
NN[C@H]1CN[C@](/N=C/c2nsc(C(O)(F)F)c2Cl)(C(F)(F)F)O1: 0.000
NN[C@H]1CN[C@@](/N=C\c2nsc(C(O)(F)F)c2Cl)(C(F)(F)F)O1: 0.269